Bond lengths and angles (calculated, gas phase, atoms numbered as in the SMILES, hydrogens last):

**N#CC[C@H](CC(F)F)N=O**

bond	length (Å)
N1#C2	1.156
C2-C3	1.463
C3-C4	1.532
C4-C5	1.515
C5-C6	1.504
C6-F7	1.363
C6-F8	1.362
C4-N9	1.508
N9=O10	1.201

angle	value (degrees)
N1-C2-C3	177.6
C2-C3-C4	111.5
C3-C4-C5	116.1
C3-C4-N9	105.1
C5-C4-N9	113.5
C4-C5-C6	113.3
C5-C6-F7	111.2
C5-C6-F8	110.2
F7-C6-F8	106.6
C4-N9-O10	114.8

**N#CC[C@H](CCCl)N=O**

bond	length (Å)
N1#C2	1.156
C2-C3	1.460
C3-C4	1.524
C4-C5	1.526
C5-C6	1.516
C6-Cl7	1.787
C4-N8	1.494
N8=O9	1.206

angle	value (degrees)
N1-C2-C3	178.4
C2-C3-C4	110.8
C3-C4-C5	113.7
C3-C4-N8	112.3
C5-C4-N8	106.6
C4-C5-C6	113.8
C5-C6-Cl7	111.1
C4-N8-O9	114.5

**N#CC[C@H](CO)N=O**

bond	length (Å)
N1#C2	1.156
C2-C3	1.460
C3-C4	1.523
C4-C5	1.516
C5-O6	1.416
C4-N7	1.498
N7=O8	1.203

angle	value (degrees)
N1-C2-C3	177.7
C2-C3-C4	110.1
C3-C4-C5	113.7
C3-C4-N7	112.9
C5-C4-N7	106.4
C4-C5-O6	106.7
C4-N7-O8	114.3

**N#CC[C@H](C[SiH3])N=O**

bond	length (Å)
N1#C2	1.156
C2-C3	1.460
C3-C4	1.525
C4-C5	1.530
C5-Si6	1.884
C4-N7	1.497
N7=O8	1.205

angle	value (degrees)
N1-C2-C3	178.0
C2-C3-C4	110.3
C3-C4-C5	115.0
C3-C4-N7	112.4
C5-C4-N7	107.0
C4-C5-Si6	116.9
C4-N7-O8	114.5